Computed reaction enthalpies from bond strengths (isolated molecules, 298.15 K, bond dissociation enthalpies in kcal/mol, machine-learned potential, ±0.5 kcal/mol)

OB(O)CC#COC(F)(F)F + O → OC#CCB(O)O + OC(F)(F)F
Broken: C-O in OB(O)CC#COC(F)(F)F 116.1, O-H in O 118.6
Formed: C-O in OC#CCB(O)O 119.2, O-H in OC(F)(F)F 119.5
ΔH = 234.7 - 238.7 = -4.0 kcal/mol

C#CC(O)C(O)C=O + S → O=CS + C#CC(O)CO
Broken: C-C in C#CC(O)C(O)C=O 80.5, S-H in S 90.9
Formed: C-S in O=CS 73.9, C-H in C#CC(O)CO 95.6
ΔH = 171.4 - 169.5 = 1.9 kcal/mol